**Deprotonation enthalpies of CCOC(NB(O)O)(c1sc(C)c(C)c1C(=O)C(N)=O)P(C)CF (computed, gas phase, 298.15 K, ±0.8 kcal/mol)**

ion formed	atom	deprotonation enthalpy (kcal/mol)
CCOC(NB(O)O)(c1sc(C)c(C)c1C(=O)C([NH-])=O)P(C)CF	N	336.7
CCOC(NB([O-])O)(c1sc(C)c(C)c1C(=O)C(N)=O)P(C)CF	O	344.0